Electron affinities of radicals, computed (gas phase, 298.15 K, machine-learned potential, ±0.02 eV):

{"radical": "N#C[CH]Oc1cccc(CO)c1", "anion": "N#C[CH-]Oc1cccc(CO)c1", "electron_affinity_ev": 1.777}
{"radical": "N#CCOc1cccc(C[O])c1", "anion": "N#CCOc1cccc(C[O-])c1", "electron_affinity_ev": 2.523}